Geometry and vibrations (calculated, isolated molecules, Å, at the energy minimum)

C#C[C@]1(C#N)CCCN1, C7H8N2

Vibrational wavenumbers, cm⁻¹: 63, 121, 144, 148, 186, 300, 448, 459, 502, 570, 583, 658, 663, 675, 724, 792, 856, 911, 940, 986, 1010, 1079, 1126, 1152, 1169, 1242, 1252, 1277, 1316, 1335, 1364, 1445, 1491, 1511, 1536, 2188, 2273, 3013, 3085, 3093, 3110, 3132, 3153, 3464, 3544
Zero-point energy: 85.9 kcal/mol
Entropy at 298.15 K (vibrations below 60 cm^-1 counted as 60): 382.3 J/(mol K)
Rotational constants (GHz): 2.342, 1.528, 1.209

17
C7H8N2
H 0.09 1.76 -1.09
H 1.30 -0.95 1.02
H 0.74 2.60 3.36
H 0.95 -0.16 -2.52
H -0.33 -1.60 1.24
C 0.47 1.99 2.54
C 0.35 -1.49 -0.87
C -1.69 0.43 0.33
C -0.21 0.45 0.47
C 0.21 -0.22 -1.72
N -2.83 0.39 0.13
N 0.44 0.87 -0.77
C 0.31 -1.00 0.59
H -0.47 -2.18 -1.08
C 0.16 1.30 1.60
H 1.28 -2.01 -1.07
H -0.78 -0.17 -2.17

N/C=C\C=C/[N+](=O)[O-], C4H6N2O2

Vibrational wavenumbers, cm⁻¹: 46, 56, 159, 231, 259, 365, 382, 409, 538, 559, 676, 717, 799, 812, 815, 932, 964, 994, 1052, 1106, 1200, 1279, 1316, 1369, 1388, 1464, 1570, 1644, 1664, 1696, 3148, 3196, 3260, 3269, 3612, 3725
Zero-point energy: 66.7 kcal/mol
Entropy at 298.15 K (vibrations below 60 cm^-1 counted as 60): 374.9 J/(mol K)
Rotational constants (GHz): 7.514, 0.918, 0.819

14
C4H6N2O2
C 0.28 -0.57 -0.09
N 1.65 2.07 -0.02
H -0.22 2.76 0.49
H 1.35 -0.54 -0.28
C -0.22 -1.81 -0.17
C -0.35 0.68 0.22
H 0.38 -2.68 -0.40
H 1.93 3.01 -0.24
N -1.60 -2.17 0.04
C 0.32 1.86 0.23
H -1.40 0.69 0.47
H 2.17 1.36 -0.50
O -2.42 -1.30 0.30
O -1.86 -3.37 -0.06